Vibrations, computed (isolated molecules, harmonic):

CP(C)c1nc(F)oc1[N+](=O)[O-], C5H6FN2O3P

Frequencies (harmonic, cm-1): 44, 81, 124, 137, 163, 176, 197, 208, 246, 262, 289, 362, 398, 442, 474, 639, 659, 688, 726, 732, 751, 761, 835, 842, 895, 927, 976, 1032, 1072, 1214, 1250, 1316, 1336, 1381, 1440, 1464, 1466, 1474, 1485, 1565, 1603, 1659, 3040, 3043, 3126, 3132, 3146, 3155
Zero-point energy: 75.0 kcal/mol
Entropy at 298.15 K (vibrations below 60 cm^-1 counted as 60): 451.6 J/(mol K)
Rotational constants (GHz): 0.988, 0.773, 0.460

CP(C)c1nc(/N=C/c2ncccc2Br)n[nH]1, C10H11BrN5P

Frequencies (harmonic, cm-1): 6, 29, 48, 49, 75, 89, 112, 153, 184, 198, 207, 236, 243, 253, 296, 299, 335, 408, 415, 445, 466, 542, 574, 602, 622, 680, 694, 721, 731, 746, 789, 809, 818, 839, 896, 906, 924, 962, 980, 998, 1019, 1021, 1046, 1048, 1088, 1148, 1181, 1220, 1241, 1257, 1305, 1317, 1331, 1340, 1368, 1433, 1454, 1463, 1465, 1470, 1475, 1484, 1494, 1539, 1597, 1614, 1677, 3037, 3039, 3107, 3130, 3130, 3137, 3138, 3180, 3203, 3217, 3658
Zero-point energy: 129.3 kcal/mol
Entropy at 298.15 K (vibrations below 60 cm^-1 counted as 60): 561.4 J/(mol K)
Rotational constants (GHz): 0.669, 0.142, 0.121

CP(C)c1nc(/N=C\c2ncccc2Br)n[nH]1, C10H11BrN5P

Frequencies (harmonic, cm-1): 23, 29, 47, 57, 90, 110, 131, 142, 199, 207, 210, 224, 259, 281, 305, 317, 352, 387, 442, 450, 494, 536, 579, 603, 648, 674, 693, 715, 730, 732, 781, 796, 806, 839, 892, 897, 924, 938, 959, 980, 996, 1015, 1045, 1047, 1084, 1146, 1182, 1220, 1242, 1265, 1276, 1315, 1330, 1331, 1385, 1436, 1457, 1462, 1466, 1469, 1474, 1483, 1491, 1530, 1598, 1617, 1698, 3031, 3037, 3126, 3128, 3129, 3133, 3137, 3182, 3202, 3216, 3660
Zero-point energy: 129.4 kcal/mol
Entropy at 298.15 K (vibrations below 60 cm^-1 counted as 60): 550.0 J/(mol K)
Rotational constants (GHz): 0.445, 0.297, 0.259